## Bond dissociation enthalpies, calculated (isolated molecules, 298.15 K, some bonds left out, ±0.02 eV)

### COCCC(O)CO

bond: radicals formed, bond dissociation enthalpy (eV)
- O-H: COCCC([O])CO + [H], 4.715
- O-H: COCCC(O)C[O] + [H], 4.599
- C-H: COC[CH]C(O)CO + [H], 4.350
- C-H: [CH2]OCCC(O)CO + [H], 4.214
- C-O: COCC[CH]CO + [OH], 4.214
- C-O: [CH2]C(O)CCOC + [OH], 4.205
- C-H: CO[CH]CC(O)CO + [H], 4.157
- C-H: COCCC(O)[CH]O + [H], 4.122
- C-H: COCC[C](O)CO + [H], 4.064
- C-C: [CH2]OC + [CH2]C(O)CO, 3.871
- C-C: [CH2]COC + O[CH]CO, 3.868
- C-O: C[O] + [CH2]CC(O)CO, 3.810
- C-O: [CH3] + [O]CCC(O)CO, 3.709
- C-C: COCC[CH]O + [CH2]O, 3.656

### NC1CC(=O)N(Cc2ccccc2)C1

- C-H: NC1CC(=O)N(Cc2cc[c]cc2)C1 + [H], 4.892
- C-H: NC1CC(=O)N(Cc2c[c]ccc2)C1 + [H], 4.881
- C-H: NC1CC(=O)N(Cc2[c]cccc2)C1 + [H], 4.881
- N-H: [NH]C1CC(=O)N(Cc2ccccc2)C1 + [H], 4.370
- C-C: [CH2]N1CC(N)CC1=O + [c]1ccccc1, 4.170
- C-H: NC1[CH]C(=O)N(Cc2ccccc2)C1 + [H], 4.150
- C-H: NC1[CH]N(Cc2ccccc2)C(=O)C1 + [H], 4.041
- C-H: N[C]1CC(=O)N(Cc2ccccc2)C1 + [H], 3.965
- C-H: NC1CC(=O)N([CH]c2ccccc2)C1 + [H], 3.722
- C-N: [NH2] + O=C1C[CH]CN1Cc1ccccc1, 3.679
- C-N: NC1C[N]C(=O)C1 + [CH2]c1ccccc1, 3.614

### Cc1nc(NO)c(Sc2ccccc2S)c2ncsc12

- C-H: Cc1nc(NO)c(Sc2c[c]ccc2S)c2ncsc12 + [H], 4.922
- C-H: Cc1nc(NO)c(Sc2cc[c]cc2S)c2ncsc12 + [H], 4.901
- C-H: Cc1nc(NO)c(Sc2ccc[c]c2S)c2ncsc12 + [H], 4.896
- C-H: Cc1nc(NO)c(Sc2[c]cccc2S)c2ncsc12 + [H], 4.884
- C-H: Cc1nc(NO)c(Sc2ccccc2S)c2n[c]sc12 + [H], 4.806
- C-C: [CH3] + ONc1n[c]c2scnc2c1Sc1ccccc1S, 4.454
- C-S: Cc1nc(NO)c(Sc2[c]cccc2)c2ncsc12 + [SH], 3.911
- C-H: [CH2]c1nc(NO)c(Sc2ccccc2S)c2ncsc12 + [H], 3.886
- C-N: Cc1n[c]c(Sc2ccccc2S)c2ncsc12 + [NH]O, 3.700
- C-S: Cc1nc(NO)[c]c2ncsc12 + [S]c1ccccc1S, 3.583
- S-H: Cc1nc(NO)c(Sc2ccccc2[S])c2ncsc12 + [H], 3.536
- C-S: Cc1nc(NO)c([S])c2ncsc12 + Sc1[c]cccc1, 3.341
- O-H: Cc1nc(N[O])c(Sc2ccccc2S)c2ncsc12 + [H], 3.295
- N-H: Cc1nc([N]O)c(Sc2ccccc2S)c2ncsc12 + [H], 3.286
- N-O: Cc1nc([NH])c(Sc2ccccc2S)c2ncsc12 + [OH], 2.218

### NCC(O)c1nnc(NO)s1

- O-H: NCC([O])c1nnc(NO)s1 + [H], 4.693
- C-C: NC[CH]O + ONc1nn[c]s1, 4.467
- N-H: [NH]CC(O)c1nnc(NO)s1 + [H], 4.422
- C-H: N[CH]C(O)c1nnc(NO)s1 + [H], 4.110
- C-N: [NH2] + [CH2]C(O)c1nnc(NO)s1, 3.958
- C-O: NC[CH]c1nnc(NO)s1 + [OH], 3.780
- C-N: NCC(O)c1nn[c]s1 + [NH]O, 3.743
- C-H: NC[C](O)c1nnc(NO)s1 + [H], 3.542
- N-H: NCC(O)c1nnc([N]O)s1 + [H], 3.342
- O-H: NCC(O)c1nnc(N[O])s1 + [H], 3.221
- C-C: [CH2]N + O[CH]c1nnc(NO)s1, 2.996
- N-O: [NH]c1nnc(C(O)CN)s1 + [OH], 2.130

### CC(=O)CC1C=CC=CC=C1

- C-H: CC(=O)CC1C=C[C]=CC=C1 + [H], 4.702
- C-H: CC(=O)CC1[C]=CC=CC=C1 + [H], 4.687
- C-H: CC(=O)CC1C=[C]C=CC=C1 + [H], 4.625
- C-H: [CH2]C(=O)CC1C=CC=CC=C1 + [H], 4.175
- C-H: CC(=O)[CH]C1C=CC=CC=C1 + [H], 4.033
- C-C: [CH3] + O=[C]CC1C=CC=CC=C1, 3.661
- C-C: C[C]=O + [CH2]C1C=CC=CC=C1, 3.625
- C-H: CC(=O)C[C]1C=CC=CC=C1 + [H], 3.180
- C-C: [CH2]C(C)=O + [CH]1C=CC=CC=C1, 2.505

### CC(=O)ON1CCC(S(C)(=O)=O)C1

- C-H: [CH2]S(=O)(=O)C1CCN(OC(C)=O)C1 + [H], 4.509
- C-H: CC(=O)ON1CC[C](S(C)(=O)=O)C1 + [H], 4.289
- C-H: [CH2]C(=O)ON1CCC(S(C)(=O)=O)C1 + [H], 4.270
- C-H: CC(=O)ON1C[CH]C(S(C)(=O)=O)C1 + [H], 4.232
- C-H: CC(=O)ON1[CH]CC(S(C)(=O)=O)C1 + [H], 4.084
- C-C: [CH3] + CS(=O)(=O)C1CCN(O[C]=O)C1, 4.008
- C-S: CC(=O)ON1CCC([S](=O)=O)C1 + [CH3], 3.172
- C-S: CC(=O)ON1C[CH]CC1 + C[S](=O)=O, 3.104
- C-O: C[C]=O + CS(=O)(=O)C1CCN([O])C1, 2.941
- N-O: CC([O])=O + CS(=O)(=O)C1CC[N]C1, 2.298

### COCN=CCCO

- O-H: COCN=CCC[O] + [H], 4.701
- C-H: COCN=[C]CCO + [H], 4.241
- C-O: [CH2]CC=NCOC + [OH], 4.212
- C-H: [CH2]OCN=CCCO + [H], 4.200
- C-H: COCN=CC[CH]O + [H], 4.099
- C-C: [CH]=NCOC + [CH2]CO, 4.077
- C-H: COCN=C[CH]CO + [H], 3.879
- C-O: [CH3] + [O]CN=CCCO, 3.587
- C-H: CO[CH]N=CCCO + [H], 3.530
- C-C: [CH2]C=NCOC + [CH2]O, 3.409
- C-O: C[O] + [CH2]N=CCCO, 3.328
- C-N: [CH2]OC + [N]=CCCO, 3.283

### O=Cc1cccc(C(=O)CC(=O)O)c1

- C-H: O=Cc1[c]ccc(C(=O)CC(=O)O)c1 + [H], 4.925
- C-H: O=Cc1c[c]cc(C(=O)CC(=O)O)c1 + [H], 4.915
- C-H: O=Cc1[c]c(C(=O)CC(=O)O)ccc1 + [H], 4.890
- C-H: O=Cc1cc[c]c(C(=O)CC(=O)O)c1 + [H], 4.864
- O-H: [O]C(=O)CC(=O)c1cccc(C=O)c1 + [H], 4.791
- C-O: O=[C]CC(=O)c1cccc(C=O)c1 + [OH], 4.726
- C-C: O=Cc1c[c]ccc1 + O=[C]CC(=O)O, 4.271
- C-C: [CH]=O + O=C(O)CC(=O)c1c[c]ccc1, 4.264
- C-H: O=[C]c1cccc(C(=O)CC(=O)O)c1 + [H], 3.968
- C-H: O=Cc1cccc(C(=O)[CH]C(=O)O)c1 + [H], 3.961
- C-C: [CH2]C(=O)c1cccc(C=O)c1 + O=[C]O, 3.662
- C-C: O=[C]c1cccc(C=O)c1 + [CH2]C(=O)O, 3.404